Isomers, computed (isolated molecules, 298.15 K):

C8H11BN2O3S (±0.011 eV):

isomer,enthalpy above the lowest of these (eV)
CC(=O)[C@H]1CS[C@@H](B(O)O)c2[nH]cnc21,0.037
CC(=O)[C@H]1CS[C@H](B(O)O)c2[nH]cnc21,0.000

C4H5N3O2 (±0.008 eV):

isomer,enthalpy above the lowest of these (eV)
N#CCC(=O)O/N=C/N,0.169
N#CCC(=O)O/N=C\N,0.000

C11H12O3 (±0.01 eV):

isomer,enthalpy above the lowest of these (eV)
O=C(C[C@H](O)c1ccccc1)[C@@H]1CO1,0.016
O=C(C[C@H](O)c1ccccc1)[C@H]1CO1,0.000

C17H15N (±0.03 eV):

isomer,enthalpy above the lowest of these (eV)
C=Cc1c[nH]c2cc(Cc3ccccc3)ccc12,0.792
Cc1ccc2ccc(Cc3ccccc3)cc2n1,0.052
Cc1ccc2ccc(Cc3ccccc3)nc2c1,0.048
CCc1ccc2ccc(-c3ccccc3)nc2c1,0.010
CCc1ccc2ccc(-c3ccccc3)cc2n1,0.000